**Isomers, computed (gas phase, 298.15 K)**

**C7H11NO3 (±2 kJ/mol)**

isomer,ΔH relative to the lowest isomer listed (kJ/mol)
CC(C)[C@H]1C(=O)NC(=O)[C@@H]1O,0.0
CC(=O)O[C@H]1CC(=O)N(C)C1,22.9
NC/C=C/[C@H](C=O)CC(=O)O,132.7
CN(C)CC(=O)/C=C/C(=O)O,160.8
COC(=O)/C=C/N(C)CC=O,184.6
C=C[C@H](O)OC/C=C/C(N)=O,190.4
C/N=C(/C[C@H]1CO1)OC(C)=O,225.8
COC[C@H]1NC(=O)[C@@H]1[C@@H]1CO1,298.8

**C14H15NO (±1.1 kJ/mol)**

isomer,ΔH relative to the lowest isomer listed (kJ/mol)
c1coc([C@H]2CC[C@@H](c3ccncc3)C2)c1,0.0
c1coc([C@H]2CC[C@H](c3ccncc3)C2)c1,0.9

**C13H15NO (±3 kJ/mol)**

isomer,ΔH relative to the lowest isomer listed (kJ/mol)
CC(C)(C)CC(=O)c1cccc(C#N)c1,0.0
CCc1c(C)cc2ccncc2c1OC,22.4
CC(=O)CC1=CCC[C@H]1c1ccncc1,43.9
C#Cc1cc(NC(C)=O)c(C)cc1CC,85.5

**C15H32F3N3OSi (±1.4 kJ/mol)**

isomer,ΔH relative to the lowest isomer listed (kJ/mol)
COC[Si](C)(C)[C@H]1C[C@H](NN)[C@@H](C(F)(F)F)C[C@H](CC(C)C)N1,0.0
COC[Si](C)(C)[C@H]1C[C@H](NN)[C@@H](C(F)(F)F)C[C@@H](CC(C)C)N1,1.8
COC[Si](C)(C)[C@H]1C[C@@H](NN)[C@H](C(F)(F)F)C[C@H](CC(C)C)N1,4.0
COC[Si](C)(C)[C@H]1C[C@H](NN)[C@H](C(F)(F)F)C[C@@H](CC(C)C)N1,7.0